# Bonds broken and formed, computed (gas phase, 298.15 K, bond dissociation enthalpies in kcal/mol, machine-learned potential, ±0.5 kcal/mol)

CN(C)CCCCBr + hydrogen chloride (Cl) -> CN(C)CCCCl + bromomethane (CBr); broken C-C in CN(C)CCCCBr 90.8, Cl-H in hydrogen chloride (Cl) 103.0; formed C-Cl in CN(C)CCCCl 85.6, C-H in bromomethane (CBr) 100.6; ΔH 193.8 - 186.2 = 7.6 kcal/mol

c1coc(C2COO2)c1 + bromine (BrBr) -> 2-bromofuran (Brc1ccco1) + BrC1COO1; broken C-C in c1coc(C2COO2)c1 109.5, Br-Br in bromine (BrBr) 46.0; formed C-Br in 2-bromofuran (Brc1ccco1) 85.9, C-Br in BrC1COO1 67.8; ΔH 155.5 - 153.7 = 1.8 kcal/mol

O=CC=CC(O)F + hydrogen bromide (Br) -> O=CC=CBr + OCF; broken C-C in O=CC=CC(O)F 101.2, Br-H in hydrogen bromide (Br) 87.2; formed C-Br in O=CC=CBr 80.2, C-H in OCF 98.5; ΔH 188.4 - 178.7 = 9.7 kcal/mol

N#CC(N)CC1CO1 + bromine (BrBr) -> N#CC(Br)CC1CO1 + NBr; broken C-N in N#CC(N)CC1CO1 78.7, Br-Br in bromine (BrBr) 46.0; formed C-Br in N#CC(Br)CC1CO1 58.7, N-Br in NBr 52.1; ΔH 124.7 - 110.8 = 13.9 kcal/mol